**Effects of one substituent, computed (gas phase, 298.15 K, machine-learned potential, ±0.5 kcal/mol)**

**Bond dissociation enthalpy**

substituent     molecule                       product                               bond dissociation enthalpy (kcal/mol)
dimethylamino   CN(C)CN(C)C(=O)CC(=O)O         CN(C)CN(C)[C]=O + [CH2]C(=O)O         81.8
bromo           CN(CBr)C(=O)CC(=O)O            CN([C]=O)CBr + [CH2]C(=O)O            82.1
methylsulfonyl  CN(CS(C)(=O)=O)C(=O)CC(=O)O    CN([C]=O)CS(C)(=O)=O + [CH2]C(=O)O    82.2
nitro           CN(C[N+](=O)[O-])C(=O)CC(=O)O  CN([C]=O)C[N+](=O)[O-] + [CH2]C(=O)O  82.2
phenyl          CN(Cc1ccccc1)C(=O)CC(=O)O      CN([C]=O)Cc1ccccc1 + [CH2]C(=O)O      82.4
cyclopropyl     CN(CC1CC1)C(=O)CC(=O)O         CN([C]=O)CC1CC1 + [CH2]C(=O)O         82.5
vinyl           C=CCN(C)C(=O)CC(=O)O           C=CCN(C)[C]=O + [CH2]C(=O)O           82.9
hydroxymethyl   CN(CCO)C(=O)CC(=O)O            CN([C]=O)CCO + [CH2]C(=O)O            83.0
carbamoyl       CN(CC(N)=O)C(=O)CC(=O)O        CN([C]=O)CC(N)=O + [CH2]C(=O)O        83.0
hydroxy         CN(CO)C(=O)CC(=O)O             CN([C]=O)CO + [CH2]C(=O)O             83.1
formyl          CN(CC=O)C(=O)CC(=O)O           CN([C]=O)CC=O + [CH2]C(=O)O           83.1
carboxy         CN(CC(=O)O)C(=O)CC(=O)O        CN([C]=O)CC(=O)O + [CH2]C(=O)O        83.2

substituent      molecule                product                         bond dissociation enthalpy (kcal/mol)
dimethylamino    C=CC(SC#N)N(C)C         C=[C]C(SC#N)N(C)C + [H]         107.5
4-chlorophenyl   C=CC(SC#N)c1ccc(Cl)cc1  C=[C]C(SC#N)c1ccc(Cl)cc1 + [H]  107.8
isopropyl        C=CC(SC#N)C(C)C         C=[C]C(SC#N)C(C)C + [H]         107.9
chloromethyl     C=CC(CCl)SC#N           C=[C]C(CCl)SC#N + [H]           108.3
methylsulfonyl   C=CC(SC#N)S(C)(=O)=O    C=[C]C(SC#N)S(C)(=O)=O + [H]    108.8
bromo            C=CC(Br)SC#N            C=[C]C(Br)SC#N + [H]            109.2
2-hydroxyethyl   C=CC(CCO)SC#N           C=[C]C(CCO)SC#N + [H]           109.4
propargyl        C#CCC(C=C)SC#N          C#CCC([C]=C)SC#N + [H]          109.7
methoxycarbonyl  C=CC(SC#N)C(=O)OC       C=[C]C(SC#N)C(=O)OC + [H]       109.9
carbamoyl        C=CC(SC#N)C(N)=O        C=[C]C(SC#N)C(N)=O + [H]        110.3
acetamido        C=CC(NC(C)=O)SC#N       C=[C]C(NC(C)=O)SC#N + [H]       110.8
fluoro           C=CC(F)SC#N             C=[C]C(F)SC#N + [H]             111.3

**Deprotonation enthalpy**

substituent     molecule                    product                         deprotonation enthalpy (kcal/mol)
methylsulfonyl  CS(=O)(=O)CC(=O)COC(F)(F)F  CS(=O)(=O)CC(=O)[CH-]OC(F)(F)F  337.6
cyano           N#CCC(=O)COC(F)(F)F         N#CCC(=O)[CH-]OC(F)(F)F         339.1
fluoromethyl    O=C(CCF)COC(F)(F)F          O=C([CH-]OC(F)(F)F)CCF          347.1
2-thienyl       O=C(COC(F)(F)F)Cc1cccs1     O=C([CH-]OC(F)(F)F)Cc1cccs1     348.5
amino           NCC(=O)COC(F)(F)F           NCC(=O)[CH-]OC(F)(F)F           351.7
H               CC(=O)COC(F)(F)F            CC(=O)[CH-]OC(F)(F)F            354.6